# Bonds broken and formed (calculated, isolated molecules, 298.15 K, bond dissociation enthalpies in kJ/mol, ±3 kJ/mol)

C=CC(OC=Cc1ccc(N)cc1)C(C)(C)C + [H][H] → N + C=CC(OC=Cc1ccccc1)C(C)(C)C
Broken: N-C in C=CC(OC=Cc1ccc(N)cc1)C(C)(C)C 436, H-H in [H][H] 435
Formed: N-H in N 449, C-H in C=CC(OC=Cc1ccccc1)C(C)(C)C 472
ΔH = 871 - 921 = -50 kJ/mol